**Electron affinities of radicals, computed (gas phase, 298.15 K, ±0.6 kcal/mol)**

radical                       anion                          electron affinity (kcal/mol)
[O]OCCc1ccc([N+](=O)[O-])cc1  O=[N+]([O-])c1ccc(CCO[O-])cc1  46.5